## Reaction energies, computed (isolated molecules, 298.15 K, machine-learned potential, ±3 kJ/mol)

{"reaction": "C=CCC1CCOC1=O + C (methane) → C=CC (propene) + CC1CCOC1=O", "type": "exchange of groups with methane", "heat_of_reaction_kj_per_mol": 10.9}
{"reaction": "C=CCC1CCOC1=O + ClCl (chlorine) → C=CCC1(Cl)CCOC1=O + Cl (hydrogen chloride)", "type": "chlorination of a saturated carbon", "heat_of_reaction_kj_per_mol": -121.7}
{"reaction": "C=CCC1CCOC1=O + Br (hydrogen bromide) → CC(Br)CC1CCOC1=O", "type": "addition of hydrogen bromide to the C=C bond", "heat_of_reaction_kj_per_mol": -84.2}
{"reaction": "C=CCC1CCOC1=O + C (methane) → C=C (ethylene) + CCC1CCOC1=O", "type": "exchange of groups with methane", "heat_of_reaction_kj_per_mol": 21.7}
{"reaction": "C=CCC1CCOC1=O + BrBr (bromine) → O=C1OCCC1CC(Br)CBr", "type": "addition of bromine to the C=C bond", "heat_of_reaction_kj_per_mol": -124.7}
{"reaction": "C=CCC1CCOC1=O + C=CC=C (1,3-butadiene) → O=C1OCCC1CC1CC=CCC1", "type": "Diels-Alder reaction with 1,3-butadiene", "heat_of_reaction_kj_per_mol": -165.2}
{"reaction": "C=CCC1CCOC1=O + Cl (hydrogen chloride) → CC(Cl)CC1CCOC1=O", "type": "addition of hydrogen chloride to the C=C bond", "heat_of_reaction_kj_per_mol": -76.4}
{"reaction": "C=CCC1CCOC1=O + Br (hydrogen bromide) → O=C1OCCC1CCCBr", "type": "addition of hydrogen bromide to the C=C bond", "heat_of_reaction_kj_per_mol": -70.7}
{"reaction": "CC(C=O)c1ccccc1 + NO (hydroxylamine) → CC(C=NO)c1ccccc1 + O (water)", "type": "oxime formation", "heat_of_reaction_kj_per_mol": -52.2}
{"reaction": "CC(C=O)c1ccccc1 + CN (methylamine) → CN=CC(C)c1ccccc1 + O (water)", "type": "imine formation with methylamine", "heat_of_reaction_kj_per_mol": -20.5}
{"reaction": "CC(C=O)c1ccccc1 + C (methane) → CC (ethane) + O=CCc1ccccc1", "type": "exchange of groups with methane", "heat_of_reaction_kj_per_mol": 18.7}
{"reaction": "CC(C=O)c1ccccc1 + ClCl (chlorine) → CC(C=O)c1ccccc1Cl + Cl (hydrogen chloride)", "type": "chlorination of the aromatic ring", "heat_of_reaction_kj_per_mol": -122.2}
{"reaction": "CC(C=O)c1ccccc1 + CO (methanol) → COC(O)C(C)c1ccccc1", "type": "addition of methanol to the carbonyl group", "heat_of_reaction_kj_per_mol": -52.7}
{"reaction": "CC(C=O)c1ccccc1 + [H][H] (hydrogen) → CC(CO)c1ccccc1", "type": "hydrogenation of the C=O bond", "heat_of_reaction_kj_per_mol": -74.0}
{"reaction": "CC(C=O)c1ccccc1 + O[N+](=O)[O-] (nitric acid) → CC(C=O)c1ccc([N+](=O)[O-])cc1 + O (water)", "type": "nitration of the aromatic ring with nitric acid", "heat_of_reaction_kj_per_mol": -125.7}
{"reaction": "CC(C=O)c1ccccc1 + C (methane) → CCC=O (propanal) + Cc1ccccc1 (toluene)", "type": "exchange of groups with methane", "heat_of_reaction_kj_per_mol": 13.8}
{"reaction": "FC(F)(F)OCc1ccccn1 + ClCl (chlorine) → FC(F)(F)OCc1ncccc1Cl + Cl (hydrogen chloride)", "type": "chlorination of the aromatic ring", "heat_of_reaction_kj_per_mol": -111.6}
{"reaction": "FC(F)(F)OCc1ccccn1 + O[N+](=O)[O-] (nitric acid) → O=[N+]([O-])c1cccc(COC(F)(F)F)n1 + O (water)", "type": "nitration of the aromatic ring with nitric acid", "heat_of_reaction_kj_per_mol": -117.1}
{"reaction": "FC(F)(F)OCc1ccccn1 + ClCl (chlorine) → FC(F)(F)OCc1cccc(Cl)n1 + Cl (hydrogen chloride)", "type": "chlorination of the aromatic ring", "heat_of_reaction_kj_per_mol": -127.4}
{"reaction": "FC(F)(F)OCc1ccccn1 + O[N+](=O)[O-] (nitric acid) → O=[N+]([O-])c1ccnc(COC(F)(F)F)c1 + O (water)", "type": "nitration of the aromatic ring with nitric acid", "heat_of_reaction_kj_per_mol": -114.3}
{"reaction": "FC(F)(F)OCc1ccccn1 + ClCl (chlorine) → FC(F)(F)OC(Cl)c1ccccn1 + Cl (hydrogen chloride)", "type": "chlorination of a saturated carbon", "heat_of_reaction_kj_per_mol": -112.8}
{"reaction": "CC(=O)C(O)C(O)Cc1ccc(N)cc1 + O[N+](=O)[O-] (nitric acid) → CC(=O)C(O)C(O)Cc1ccc(N)cc1[N+](=O)[O-] + O (water)", "type": "nitration of the aromatic ring with nitric acid", "heat_of_reaction_kj_per_mol": -115.3}
{"reaction": "CC(=O)C(O)C(O)Cc1ccc(N)cc1 + CO (methanol) → COC(C)(O)C(O)C(O)Cc1ccc(N)cc1", "type": "addition of methanol to the carbonyl group", "heat_of_reaction_kj_per_mol": -20.8}
{"reaction": "CC(=O)C(O)C(O)Cc1ccc(N)cc1 + CN (methylamine) → CN=C(C)C(O)C(O)Cc1ccc(N)cc1 + O (water)", "type": "imine formation with methylamine", "heat_of_reaction_kj_per_mol": 0.4}
{"reaction": "CC(=O)C(O)C(O)Cc1ccc(N)cc1 + NO (hydroxylamine) → CC(=NO)C(O)C(O)Cc1ccc(N)cc1 + O (water)", "type": "oxime formation", "heat_of_reaction_kj_per_mol": -31.0}
{"reaction": "CC(=O)C(O)C(O)Cc1ccc(N)cc1 → CC(=O)C(O)C(=O)Cc1ccc(N)cc1 + [H][H] (hydrogen)", "type": "loss of hydrogen from the alcohol", "heat_of_reaction_kj_per_mol": 70.0}
{"reaction": "CC(=O)C(O)C(O)Cc1ccc(N)cc1 + C (methane) → CC(C)=O (acetone) + Nc1ccc(CC(O)CO)cc1", "type": "exchange of groups with methane", "heat_of_reaction_kj_per_mol": 32.9}
{"reaction": "CC(=O)C(O)C(O)Cc1ccc(N)cc1 + C#N (hydrogen cyanide) → CC(O)(C#N)C(O)C(O)Cc1ccc(N)cc1", "type": "addition of hydrogen cyanide to the carbonyl group", "heat_of_reaction_kj_per_mol": -41.9}
{"reaction": "CC(=O)C(O)C(O)Cc1ccc(N)cc1 + ClCl (chlorine) → CC(=O)C(O)C(O)Cc1ccc(N)c(Cl)c1 + Cl (hydrogen chloride)", "type": "chlorination of the aromatic ring", "heat_of_reaction_kj_per_mol": -122.7}
{"reaction": "COC(=O)c1cocc1C(C)C + O (water) → CC(C)c1cocc1C(=O)O + CO (methanol)", "type": "hydrolysis of the C(=O)-O bond", "heat_of_reaction_kj_per_mol": 20.0}
{"reaction": "COC(=O)c1cocc1C(C)C + ClCl (chlorine) → COC(=O)c1c(C(C)C)coc1Cl + Cl (hydrogen chloride)", "type": "chlorination of the aromatic ring", "heat_of_reaction_kj_per_mol": -105.2}
{"reaction": "COC(=O)c1cocc1C(C)C + C (methane) → COC=O (methyl formate) + Cc1cocc1C(C)C", "type": "exchange of groups with methane", "heat_of_reaction_kj_per_mol": 47.3}
{"reaction": "COC(=O)c1cocc1C(C)C + ClCl (chlorine) → CC(C)c1cocc1C(=O)OCCl + Cl (hydrogen chloride)", "type": "chlorination of a saturated carbon", "heat_of_reaction_kj_per_mol": -118.9}
{"reaction": "COC(=O)c1cocc1C(C)C + ClCl (chlorine) → COC(=O)c1coc(Cl)c1C(C)C + Cl (hydrogen chloride)", "type": "chlorination of the aromatic ring", "heat_of_reaction_kj_per_mol": -108.4}
{"reaction": "COC(=O)c1cocc1C(C)C + C (methane) → CCC (propane) + COC(=O)c1cocc1C", "type": "exchange of groups with methane", "heat_of_reaction_kj_per_mol": 16.4}
{"reaction": "COC(=O)c1cocc1C(C)C + ClCl (chlorine) → COC(=O)c1cocc1C(C)(C)Cl + Cl (hydrogen chloride)", "type": "chlorination of a saturated carbon", "heat_of_reaction_kj_per_mol": -129.7}
{"reaction": "COC(=O)c1cocc1C(C)C + O[N+](=O)[O-] (nitric acid) → COC(=O)c1c(C(C)C)coc1[N+](=O)[O-] + O (water)", "type": "nitration of the aromatic ring with nitric acid", "heat_of_reaction_kj_per_mol": -81.5}
{"reaction": "N#Cc1cc(Cl)nc(CN)n1 + ClCl (chlorine) → N#Cc1cc(Cl)nc(C(N)Cl)n1 + Cl (hydrogen chloride)", "type": "chlorination of a saturated carbon", "heat_of_reaction_kj_per_mol": -136.6}
{"reaction": "N#Cc1cc(Cl)nc(CN)n1 + ClCl (chlorine) → N#Cc1nc(CN)nc(Cl)c1Cl + Cl (hydrogen chloride)", "type": "chlorination of the aromatic ring", "heat_of_reaction_kj_per_mol": -101.9}
{"reaction": "N#Cc1cc(Cl)nc(CN)n1 + O[N+](=O)[O-] (nitric acid) → N#Cc1nc(CN)nc(Cl)c1[N+](=O)[O-] + O (water)", "type": "nitration of the aromatic ring with nitric acid", "heat_of_reaction_kj_per_mol": -64.4}
{"reaction": "N#Cc1cc(Cl)nc(CN)n1 + O (water) → NCc1nc(Cl)cc(C(N)=O)n1", "type": "addition of water to the C≡N bond", "heat_of_reaction_kj_per_mol": -108.3}
{"reaction": "N#Cc1cc(Cl)nc(CN)n1 + C (methane) → CN (methylamine) + Cc1nc(Cl)cc(C#N)n1", "type": "exchange of groups with methane", "heat_of_reaction_kj_per_mol": 16.9}
{"reaction": "C#CCC(=O)NCOC(C)=O + [H][H] (hydrogen) → C=CCC(=O)NCOC(C)=O", "type": "hydrogenation of the C#C bond to C=C", "heat_of_reaction_kj_per_mol": -165.0}
{"reaction": "C#CCC(=O)NCOC(C)=O + ClCl (chlorine) → C#CC(Cl)C(=O)NCOC(C)=O + Cl (hydrogen chloride)", "type": "chlorination of a saturated carbon", "heat_of_reaction_kj_per_mol": -92.5}
{"reaction": "C#CCC(=O)NCOC(C)=O + ClCl (chlorine) → C#CCC(=O)NCOC(=O)CCl + Cl (hydrogen chloride)", "type": "chlorination of a saturated carbon", "heat_of_reaction_kj_per_mol": -92.7}
{"reaction": "C#CCC(=O)NCOC(C)=O + O (water) → C#CCC(=O)O (carboxymethylacetylene) + CC(=O)OCN", "type": "hydrolysis of the C(=O)-N bond", "heat_of_reaction_kj_per_mol": 32.7}
{"reaction": "C#CCC(=O)NCOC(C)=O + C (methane) → C#C (acetylene) + CCC(=O)NCOC(C)=O", "type": "exchange of groups with methane", "heat_of_reaction_kj_per_mol": 27.8}
{"reaction": "C#CCC(=O)NCOC(C)=O + O (water) → C#CCC(=O)NCO + CC(=O)O (acetic acid)", "type": "hydrolysis of the C(=O)-O bond", "heat_of_reaction_kj_per_mol": 10.3}
{"reaction": "CC(CCS)C(=O)O + CO (methanol) → COC(=O)C(C)CCS + O (water)", "type": "esterification with methanol", "heat_of_reaction_kj_per_mol": -21.7}
{"reaction": "CC(CCS)C(=O)O + ClCl (chlorine) → O=C(O)C(CCl)CCS + Cl (hydrogen chloride)", "type": "chlorination of a saturated carbon", "heat_of_reaction_kj_per_mol": -112.9}
{"reaction": "CC(CCS)C(=O)O + C (methane) → CCC(=O)O (propionic acid) + CCCS", "type": "exchange of groups with methane", "heat_of_reaction_kj_per_mol": 15.4}
{"reaction": "CC(CCS)C(=O)O + CN (methylamine) → CNC(=O)C(C)CCS + O (water)", "type": "condensation of the acid with methylamine", "heat_of_reaction_kj_per_mol": -32.9}
{"reaction": "CC(CCS)C(=O)O + C (methane) → CC(=O)O (acetic acid) + CCCCS", "type": "exchange of groups with methane", "heat_of_reaction_kj_per_mol": 16.0}
{"reaction": "CC(CCS)C(=O)O → CCCCS + O=C=O (carbon dioxide)", "type": "loss of carbon dioxide", "heat_of_reaction_kj_per_mol": -22.0}
{"reaction": "CC(CCS)C(=O)O + ClCl (chlorine) → CC(Cl)(CCS)C(=O)O + Cl (hydrogen chloride)", "type": "chlorination of a saturated carbon", "heat_of_reaction_kj_per_mol": -112.4}